**Computed conformers (isolated molecules, atoms numbered as in the SMILES, hydrogens last, ±0.1 kcal/mol)**

C(=N\[C@H]1CCSc2ccccc2C1)/[C@H]1CN1:

conformer: shape, ΔE (kcal/mol)
- 1: C1-N2-C3-C4 117°; N2-C1-C14-C15 -58°; hydrogen bond N16-H···N2 2.28 Å, 0.00
- 2: C1-N2-C3-C4 132°; N2-C1-C14-C15 -55°; hydrogen bond N16-H···N2 2.28 Å, 1.02
- 3: C1-N2-C3-C4 118°; N2-C1-C14-C15 145°, 1.24
- 4: C1-N2-C3-C4 -101°; N2-C1-C14-C15 -58°; hydrogen bond N16-H···N2 2.27 Å, 2.05

CCc1cccc(C(=O)CN(C)C)c1:

- 1: C1-C2-C3-C4 -91°; C6-C7-C8-O9 -3°; C7-C8-C10-N11 -61°; C8-C10-N11-C12 -62°, 0.00
- 2: C1-C2-C3-C4 -90°; C6-C7-C8-O9 177°; C7-C8-C10-N11 -62°; C8-C10-N11-C12 -62°, 0.05
- 3: C1-C2-C3-C4 87°; C6-C7-C8-O9 176°; C7-C8-C10-N11 -62°; C8-C10-N11-C12 -62°, 0.05
- 4: C1-C2-C3-C4 102°; C6-C7-C8-O9 -6°; C7-C8-C10-N11 -58°; C8-C10-N11-C12 -62°, 0.13
- 5: C1-C2-C3-C4 -90°; C6-C7-C8-O9 -179°; C7-C8-C10-N11 177°; C8-C10-N11-C12 66°, 0.91

NCCOC(=O)[C@H](N)[N+](=O)[O-]:

- 1: H12-N1-C2-C3 60°; N1-C2-C3-O4 62°; C2-C3-O4-C5 -177°; C3-O4-C5-O6 2°; O4-C5-C7-N8 -131°, 0.00
- 2: H12-N1-C2-C3 64°; N1-C2-C3-O4 -63°; C2-C3-O4-C5 -86°; C3-O4-C5-O6 1°; O4-C5-C7-N8 -129°, 0.15
- 3: H12-N1-C2-C3 -73°; N1-C2-C3-O4 -58°; C2-C3-O4-C5 91°; C3-O4-C5-O6 18°; O4-C5-C7-N8 -157°, 0.20
- 4: H12-N1-C2-C3 -177°; N1-C2-C3-O4 58°; C2-C3-O4-C5 -97°; C3-O4-C5-O6 -5°; O4-C5-C7-N8 -173°, 1.41

c1ccc(Cc2nccc([C@H]3CO3)n2)cc1:

- 1: C3-C4-C5-C6 -85°; C4-C5-C6-N7 88°; C9-C10-C11-C12 -56°, 0.00
- 2: C3-C4-C5-C6 83°; C4-C5-C6-N7 92°; C9-C10-C11-C12 -53°, 0.02
- 3: C3-C4-C5-C6 -87°; C4-C5-C6-N7 -90°; C9-C10-C11-C12 -53°, 0.09
- 4: C3-C4-C5-C6 87°; C4-C5-C6-N7 -85°; C9-C10-C11-C12 -54°, 0.09

C[Si](C)(C)n1nnc([C@H](NN)n2nnnc2O)n1:

- 1: C1-Si2-N5-N6 121°; N7-C8-C9-N10 55°; C8-C9-N10-N11 -178°; C9-N10-N11-H30 96°; C8-C9-N12-N13 -86°, 0.00
- 2: C1-Si2-N5-N6 133°; N7-C8-C9-N10 58°; C8-C9-N10-N11 -179°; C9-N10-N11-H30 95°; C8-C9-N12-N13 -84°, 0.08
- 3: C1-Si2-N5-N6 -107°; N7-C8-C9-N10 -165°; C8-C9-N10-N11 -176°; C9-N10-N11-H30 -84°; C8-C9-N12-N13 -137°, 0.68
- 4: C1-Si2-N5-N6 -83°; N7-C8-C9-N10 -93°; C8-C9-N10-N11 179°; C9-N10-N11-H30 95°; C8-C9-N12-N13 -86°, 1.04
- 5: C1-Si2-N5-N6 -162°; N7-C8-C9-N10 156°; C8-C9-N10-N11 162°; C9-N10-N11-H30 84°; C8-C9-N12-N13 -132°, 1.70

CN(C)c1ccccc1Br:

- 1: C1-N2-C4-C5 109°, 0.00
- 2: C1-N2-C4-C5 -113°, 3.19